**Calculated geometry of NCC(=O)O/N=C/c1ccc(F)cc1, C9H9FN2O2 (gas phase, Å, at the energy minimum)**

23
C9H9FN2O2
C -1.0830 -1.3336 1.6017
N 0.6719 1.5080 -5.1532
C -1.5618 -1.9796 2.7284
H -2.3363 -2.7289 2.6667
H -1.4805 -1.5684 0.6254
C 0.4493 0.3363 0.5485
N -0.0103 0.0853 -0.6165
H 1.2166 0.6868 3.0658
F -1.4916 -2.2747 5.0541
C -1.0263 -1.6486 3.9646
H 0.3532 -0.4754 5.0963
C 0.2291 0.7048 -2.8342
H 0.8256 0.5595 -5.4688
H 2.0766 1.4024 -3.6148
O -0.6328 -0.0514 -3.1645
C 1.0176 1.6179 -3.7556
C 0.4388 -0.0597 2.9745
C -0.0334 -0.7004 4.1141
H -0.3185 1.6751 -5.2722
H 0.8684 2.6425 -3.4144
C -0.0776 -0.3666 1.7165
H 1.2356 1.0737 0.6913
O 0.6693 0.8950 -1.5538

Rotational constants (GHz): 3.183, 0.212, 0.199